Proton affinities, calculated (gas phase, 298.15 K, machine-learned potential, ±0.6 kcal/mol)

**Oc1cscn1**

ion formed: atom; proton affinity (kcal/mol)
Oc1csc[nH+]1: N; 212.4
[OH2+]c1cscn1: O; 171.4

**O=Cc1cccc(C=CCC(=O)O)c1**

O=C(O)CC=Cc1cccc(C=[OH+])c1: O; 210.6
O=Cc1cccc(C=CCC(O)=[OH+])c1: O; 196.2

**CCc1ccc(C(C)=O)cc1**

CCc1ccc(C(C)=[OH+])cc1: O; 209.1

**C#Cc1ccc2ccc(C#C)nc2c1**

C#Cc1ccc2ccc(C#C)[nH+]c2c1: N; 227.1